Relaxed molecules: calculated positions (Å); atoms in the order of the SMILES, hydrogens last

CCc1ccc(C2CCC2)s1:

atom  x (Å)   y (Å)   z (Å)
C1    -2.645  2.982   -0.065
C2    -2.095  2.295   -1.313
C3    -1.440  0.983   -1.016
C4    -1.865  -0.272  -1.344
C5    -1.002  -1.301  -0.870
C6    0.077   -0.826  -0.182
C7    1.193   -1.594  0.428
C8    2.652   -1.361  -0.049
C9    3.115   -1.605  1.402
C10   1.681   -1.265  1.862
S11   0.030   0.902   -0.115
H12   -3.367  2.341   0.439
H13   -1.844  3.201   0.641
H14   -3.135  3.920   -0.323
H15   -2.905  2.107   -2.020
H16   -1.388  2.959   -1.814
H17   -2.769  -0.451  -1.911
H18   -1.169  -2.356  -1.033
H19   0.953   -2.656  0.358
H20   2.791   -0.319  -0.339
H21   3.030   -2.007  -0.837
H22   3.346   -2.655  1.572
H23   3.930   -0.995  1.784
H24   1.577   -0.199  2.063
H25   1.247   -1.829  2.684

C=C(C)C/C=C/S:

atom  x (Å)   y (Å)   z (Å)
C1    -0.191  -1.193  2.118
C2    -0.525  -0.657  0.943
C3    -1.188  -1.447  -0.144
C4    -0.240  0.792   0.629
C5    0.821   0.937   -0.424
C6    0.606   1.496   -1.616
S7    1.764   1.698   -2.918
H8    0.280   -0.601  2.891
H9    -0.384  -2.234  2.336
H10   -1.305  -2.491  0.139
H11   -2.176  -1.036  -0.363
H12   -0.611  -1.396  -1.067
H13   0.077   1.298   1.543
H14   -1.156  1.279   0.284
H15   1.800   0.539   -0.182
H16   -0.369  1.892   -1.873
H17   2.797   1.124   -2.294

CC(C)(C)CC(=N)CC#N:

atom  x (Å)   y (Å)   z (Å)
C1    2.005   1.149   -0.370
C2    0.833   0.181   -0.519
C3    -0.188  0.774   -1.487
C4    1.344   -1.145  -1.075
C5    0.220   -0.014  0.886
C6    -1.016  -0.875  0.931
N7    -1.034  -2.147  0.976
C8    -2.368  -0.184  0.911
C9    -2.496  0.788   1.997
N10   -2.568  1.561   2.855
H11   2.498   1.301   -1.332
H12   1.667   2.119   -0.003
H13   2.745   0.760   0.331
H14   -0.612  1.701   -1.098
H15   -1.000  0.073   -1.687
H16   0.289   0.999   -2.442
H17   2.082   -1.592  -0.405
H18   1.824   -0.985  -2.040
H19   0.534   -1.859  -1.221
H20   -0.005  0.970   1.306
H21   0.978   -0.469  1.529
H22   -0.082  -2.512  0.986
H23   -2.506  0.349   -0.029
H24   -3.144  -0.940  1.001

C1C[C@@H](C2CC2)N1:

atom  x (Å)   y (Å)   z (Å)
C1    -0.552  -1.171  -1.758
C2    0.841   -0.655  -1.363
C3    0.324   -0.691  0.091
C4    0.646   0.457   1.003
C5    0.044   1.803   0.741
C6    -0.411  0.992   1.925
N7    -1.060  -0.715  -0.442
H8    -0.564  -2.257  -1.878
H9    -1.043  -0.709  -2.612
H10   1.697   -1.275  -1.610
H11   1.010   0.368   -1.691
H12   0.599   -1.636  0.574
H13   1.658   0.445   1.389
H14   0.650   2.677   0.924
H15   -0.647  1.869   -0.085
H16   -0.115  1.310   2.913
H17   -1.394  0.550   1.853
H18   -1.679  -1.366  0.022